## Calculated isomers (gas phase, 298.15 K)

### C11H18N4 (±0.2 kcal/mol)

isomer                                                     enthalpy above the lowest of these (kcal/mol)
C1C[C@@H]2[C@@H](/N=N/[C@H]3C[C@@H]4C[C@@H]4N3)C[C@@H]2N1  0.0
C1C[C@@H]2[C@@H](/N=N/[C@H]3C[C@H]4C[C@H]4N3)C[C@H]2N1     22.8

### C11H18F3NO4 (±0.3 kcal/mol)

isomer                                              enthalpy above the lowest of these (kcal/mol)
CC[C@@H]1CC[C@@H](OC)[C@](N(O)C(=O)O)(C(F)(F)F)C1   0.0
CC[C@@H]1CC[C@H](OC)[C@](N(O)C(=O)O)(C(F)(F)F)C1    0.1
CC[C@@H]1CC[C@H](OC)[C@@](N(O)C(=O)O)(C(F)(F)F)C1   3.7
CC[C@@H]1CC[C@@H](OC)[C@@](N(O)C(=O)O)(C(F)(F)F)C1  5.3

### C9H9NO2 (±0.5 kcal/mol)

isomer                    enthalpy above the lowest of these (kcal/mol)
N=C(Cc1ccccc1)C(=O)O      0.0
Nc1ccc(C(=O)CC=O)cc1      10.7
N#C[C@@H](O)COc1ccccc1    29.1
C=C(/C=C/c1ccco1)C(N)=O   29.7
Nc1ccc(CC(O)=C=O)cc1      36.9
O=C(Cc1ccncc1)[C@@H]1CO1  43.6
NC(=C=O)COc1ccccc1        45.5
NCC(=C=O)Oc1ccccc1        49.5
CC(=O)NC#CCc1ccco1        57.0
CC#CC/C(=N/O)c1ccco1      94.4
C#CCC/C(=N/O)c1ccco1      96.6
C#CC/C(Cc1ccco1)=N/O      98.3

### C16H29NO (±0.8 kcal/mol)

isomer                                        enthalpy above the lowest of these (kcal/mol)
O[C@@H](C1CCCCC1)[C@@]12CCC[C@@H]1CCCCN2      0.0
C1CCC(C[C@@H]2OCCC[C@@H]3NCCC[C@H]32)CC1      3.3
OCC[C@@H]1CCC[C@@]23CCCC[C@H]2CCNC[C@@H]13    7.4
C[C@@]12OCCCC[C@@H]1CCC[C@H]1CCCCN[C@H]12     14.9
CC(C)[C@@]12CCCCC[C@@]13OCC[C@@H]3CCCN2       15.8
CN[C@@]12CCCCC[C@@H]1C[C@@H]2C[C@@H]1CCCOC1   26.8
CCO[C@@H]1CCC[C@@H]2CC[C@]2(C[C@@H]2CCCN2)C1  27.6